**Computed conformers (gas phase, atoms numbered as in the SMILES, hydrogens last, ±0.4 kJ/mol)**

**CC(=O)Oc1cccc(S(=O)(=O)NCO)c1**

| conformer | shape | ΔE (kJ/mol) |
| --- | --- | --- |
| 1 | C1-C2-O4-C5 -179°; C2-O4-C5-C6 -56°; C8-C9-S10-O11 167°; C9-S10-N13-C14 -91°; S10-N13-C14-O15 -73°; hydrogen bond O15-H···O11 2.17 Å | 0.00 |
| 2 | C1-C2-O4-C5 -178°; C2-O4-C5-C6 114°; C8-C9-S10-O11 117°; C9-S10-N13-C14 54°; S10-N13-C14-O15 -112°; hydrogen bond O15-H···O3 2.13 Å | 2.21 |
| 3 | C1-C2-O4-C5 180°; C2-O4-C5-C6 126°; C8-C9-S10-O11 19°; C9-S10-N13-C14 -68°; S10-N13-C14-O15 -145° | 8.04 |
| 4 | C1-C2-O4-C5 -178°; C2-O4-C5-C6 -125°; C8-C9-S10-O11 -158°; C9-S10-N13-C14 -179°; S10-N13-C14-O15 -76° | 11.41 |

**C[C@H]1CN(C(C)(C)C)CO1**

| conformer | shape | ΔE (kJ/mol) |
| --- | --- | --- |
| 1 | C3-N4-C5-C6 180° | 0.00 |
| 2 | C3-N4-C5-C6 64° | 1.22 |
| 3 | C3-N4-C5-C6 -180° | 2.16 |

**C[S@](=O)[C@H](N)C(=O)NCC1CC1**

| conformer | shape | ΔE (kJ/mol) |
| --- | --- | --- |
| 1 | C1-S2-C4-N5 -63°; S2-C4-N5-H17 -122°; S2-C4-C6-O7 126°; C4-C6-N8-C9 176°; C6-N8-C9-C10 -97°; hydrogen bond N5-H···O7 2.08 Å; hydrogen bond N8-H···O3 1.99 Å | 0.00 |
| 2 | C1-S2-C4-N5 -63°; S2-C4-N5-H17 119°; S2-C4-C6-O7 126°; C4-C6-N8-C9 173°; C6-N8-C9-C10 -79°; hydrogen bond N5-H···O7 2.08 Å; hydrogen bond N8-H···O3 1.99 Å | 0.10 |
| 3 | C1-S2-C4-N5 -63°; S2-C4-N5-H17 -121°; S2-C4-C6-O7 125°; C4-C6-N8-C9 175°; C6-N8-C9-C10 163°; hydrogen bond N5-H···O7 2.09 Å; hydrogen bond N8-H···O3 2.00 Å | 0.87 |
| 4 | C1-S2-C4-N5 -63°; S2-C4-N5-H17 120°; S2-C4-C6-O7 125°; C4-C6-N8-C9 176°; C6-N8-C9-C10 153°; hydrogen bond N5-H···O7 2.09 Å; hydrogen bond N8-H···O3 2.01 Å | 1.04 |
| 5 | C1-S2-C4-N5 74°; S2-C4-N5-H17 -63°; S2-C4-C6-O7 -34°; C4-C6-N8-C9 176°; C6-N8-C9-C10 166° | 7.36 |